## Bond lengths and angles of C=CO[C@H](/C=C\Br)[C@@H]1CO1, computed (gas phase, atoms numbered as in the SMILES, hydrogens last)

| bond | length (Å) |
| --- | --- |
| C1=C2 | 1.333 |
| C2-O3 | 1.359 |
| O3-C4 | 1.416 |
| C4-C5 | 1.500 |
| C5=C6 | 1.327 |
| C6-Br7 | 1.885 |
| C4-C8 | 1.510 |
| C8-C9 | 1.460 |
| C9-O10 | 1.434 |
| O10-C8 | 1.418 |
| C1-H11 | 1.079 |
| C1-H12 | 1.078 |
| C2-H13 | 1.080 |
| C4-H14 | 1.093 |
| C5-H15 | 1.084 |
| C6-H16 | 1.078 |
| C8-H17 | 1.085 |
| C9-H18 | 1.080 |
| C9-H19 | 1.082 |

| angle | value (degrees) |
| --- | --- |
| C1-C2-O3 | 128.1 |
| C2-O3-C4 | 116.4 |
| O3-C4-C5 | 110.5 |
| O3-C4-C8 | 108.3 |
| C5-C4-C8 | 109.7 |
| C4-C5-C6 | 126.5 |
| C5-C6-Br7 | 123.3 |
| C4-C8-C9 | 122.5 |
| C4-C8-O10 | 116.8 |
| C9-C8-O10 | 59.8 |
| C8-C9-O10 | 58.7 |
| C9-O10-C8 | 61.6 |